Electron affinities of radicals (calculated, isolated molecules, 298.15 K, machine-learned potential, ±0.03 eV)

| radical | anion | electron affinity (eV) |
| --- | --- | --- |
| [O]C(=O)c1cc2cccc([N+](=O)[O-])c2[nH]1 | O=C([O-])c1cc2cccc([N+](=O)[O-])c2[nH]1 | 4.231 |
| O=C(O)C1=Cc2cccc([N+](=O)[O-])c2[N]1 | O=C(O)c1cc2cccc([N+](=O)[O-])c2[n-]1 | 3.836 |
| [O]C(=O)c1cc2ccccc2[nH]1 | O=C([O-])c1cc2ccccc2[nH]1 | 3.962 |
| O=C(O)C1=Cc2ccccc2[N]1 | O=C(O)c1cc2ccccc2[n-]1 | 3.220 |
| [O]C(=O)c1cccc2cc(-c3ccccc3)[nH]c12 | O=C([O-])c1cccc2cc(-c3ccccc3)[nH]c12 | 3.979 |
| O=C(O)c1cccc2c1[N]C(c1ccccc1)=C2 | O=C(O)c1cccc2cc(-c3ccccc3)[n-]c12 | 3.610 |
| [O]C(=O)c1cccc2cc(CO)[nH]c12 | O=C([O-])c1cccc2cc(CO)[nH]c12 | 3.940 |
| [O]Cc1cc2cccc(C(=O)O)c2[nH]1 | O=C(O)c1cccc2cc(C[O-])[nH]c12 | 2.644 |
| O=C(O)c1cccc2c1[N]C(CO)=C2 | O=C(O)c1cccc2cc(CO)[n-]c12 | 3.682 |
| [O]C(=O)c1cccc2cc(F)[nH]c12 | O=C([O-])c1cccc2cc(F)[nH]c12 | 4.042 |
| O=C(O)c1cccc2c1[N]C(F)=C2 | O=C(O)c1cccc2cc(F)[n-]c12 | 3.628 |
| [O]C(=O)c1cccc2cc([N+](=O)[O-])[nH]c12 | O=C([O-])c1cccc2cc([N+](=O)[O-])[nH]c12 | 4.313 |
| O=C(O)c1cccc2c1[N]C([N+](=O)[O-])=C2 | O=C(O)c1cccc2cc([N+](=O)[O-])[n-]c12 | 3.609 |
| O=CC1=Cc2cccc(Br)c2[N]1 | O=Cc1cc2cccc(Br)c2[n-]1 | 3.258 |
| [O]C(=O)c1cccc2cc(C=O)[nH]c12 | O=Cc1cc2cccc(C(=O)[O-])c2[nH]1 | 4.099 |
| O=CC1=Cc2cccc(C(=O)O)c2[N]1 | O=Cc1cc2cccc(C(=O)O)c2[n-]1 | 3.844 |